Bonds broken and formed, calculated (gas phase, 298.15 K, bond dissociation enthalpies in kcal/mol, machine-learned potential, ±0.6 kcal/mol)

C#Cc1cccc(S(=O)(=O)NCN(C)C)c1 + CCl → C + C#Cc1cc(S(=O)(=O)NCN(C)C)ccc1Cl: ΔH -3.8 kcal/mol
  broken: H-C in C#Cc1cccc(S(=O)(=O)NCN(C)C)c1 114.3, C-Cl in CCl 83.6
  formed: H-C in C 104.7, C-Cl in C#Cc1cc(S(=O)(=O)NCN(C)C)ccc1Cl 97.0

C#Cc1cccc(S(=O)(=O)NCO)c1 + N → NCO + C#Cc1cccc(S(N)(=O)=O)c1: ΔH 5.2 kcal/mol
  broken: C-N in C#Cc1cccc(S(=O)(=O)NCO)c1 92.2, N-H in N 107.2
  formed: C-N in NCO 88.1, N-H in C#Cc1cccc(S(N)(=O)=O)c1 106.1